# Reaction energies, calculated (gas phase, 298.15 K, ±0.7 kcal/mol)

reaction                                                                      heat of reaction (kcal/mol)
NCCNc1cccc(O)c1 + ClCl -> NCC(Cl)Nc1cccc(O)c1 + Cl                            -31.9
NCCNc1cccc(O)c1 + O[N+](=O)[O-] -> NCCNc1cccc(O)c1[N+](=O)[O-] + O            -34.1
NCCNc1cccc(O)c1 + ClCl -> NC(Cl)CNc1cccc(O)c1 + Cl                            -34.9
NCCNc1cccc(O)c1 + ClCl -> NCCNc1cccc(O)c1Cl + Cl                              -30.0
NCCNc1ccccc1 + O[N+](=O)[O-] -> NCCNc1ccccc1[N+](=O)[O-] + O                  -31.4
NCCNc1ccccc1 + C -> CCNc1ccccc1 + CN                                          6.2
NCCNc1ccccc1 + ClCl -> NCCNc1cccc(Cl)c1 + Cl                                  -30.1
NCCNc1ccccc1 + ClCl -> NCC(Cl)Nc1ccccc1 + Cl                                  -36.0
NCNc1cccc(Br)c1 + ClCl -> NCNc1cccc(Br)c1Cl + Cl                              -28.4
NCNc1cccc(Br)c1 + O[N+](=O)[O-] -> NCNc1cc(Br)ccc1[N+](=O)[O-] + O            -31.7
NCNc1cccc(Br)c1 + Cl -> NCNc1cccc(Cl)c1 + Br                                  1.0
NCNc1cccc(Br)c1 + O[N+](=O)[O-] -> NCNc1ccc([N+](=O)[O-])c(Br)c1 + O          -24.9
NCNc1cccc(C(=O)O)c1 + C -> Cc1cccc(NCN)c1 + O=CO                              10.3
NCNc1cccc(C(=O)O)c1 + CN -> CNC(=O)c1cccc(NCN)c1 + O                          -6.1
NCNc1cccc(C(=O)O)c1 -> NCNc1ccccc1 + O=C=O                                    -3.6
NCNc1cccc(C(=O)O)c1 + ClCl -> NCNc1cc(Cl)cc(C(=O)O)c1 + Cl                    -29.2
NCNc1cccc(C(N)=O)c1 + ClCl -> NCNc1cccc(C(N)=O)c1Cl + Cl                      -26.5
NCNc1cccc(C(N)=O)c1 + O[N+](=O)[O-] -> NCNc1ccc([N+](=O)[O-])c(C(N)=O)c1 + O  -26.3
NCNc1cccc(C(N)=O)c1 + ClCl -> NCNc1cc(C(N)=O)ccc1Cl + Cl                      -29.8
NCNc1cccc(C(N)=O)c1 + O -> N + NCNc1cccc(C(=O)O)c1                            0.0
NCNc1cccc(C=O)c1 + O -> NCNc1cccc(C(O)O)c1                                    -2.8
NCNc1cccc(C=O)c1 + CO -> COC(O)c1cccc(NCN)c1                                  -6.7
NCNc1cccc(C=O)c1 + C -> C=O + Cc1cccc(NCN)c1                                  13.0
NCNc1cccc(C=O)c1 + O[N+](=O)[O-] -> NCNc1cc(C=O)ccc1[N+](=O)[O-] + O          -30.7
NCNc1cccc(F)c1 + O[N+](=O)[O-] -> NCNc1cccc(F)c1[N+](=O)[O-] + O              -24.4
NCNc1cccc(F)c1 + ClCl -> NC(Cl)Nc1cccc(F)c1 + Cl                              -33.9
NCNc1cccc(F)c1 + ClCl -> NCNc1cc(F)ccc1Cl + Cl                                -30.0
NCNc1cccc(F)c1 + O[N+](=O)[O-] -> NCNc1ccc([N+](=O)[O-])c(F)c1 + O            -25.3
NCNc1cccc(N)c1 + O[N+](=O)[O-] -> NCNc1cc(N)cc([N+](=O)[O-])c1 + O            -31.0
NCNc1cccc(N)c1 + ClCl -> NCNc1ccc(Cl)c(N)c1 + Cl                              -30.4
NCNc1cccc(N)c1 + O[N+](=O)[O-] -> NCNc1ccc([N+](=O)[O-])c(N)c1 + O            -34.9
NCNc1cccc(N)c1 + ClCl -> NCNc1cc(N)cc(Cl)c1 + Cl                              -30.1